Conformers of CNC(=O)c1cnc(C(=O)O)o1, computed (isolated molecules, atoms numbered as in the SMILES, hydrogens last, from a machine-learned potential, ±0.1 kcal/mol):

conformer  shape                                                                                                       ΔE (kcal/mol)
1          C1-N2-C3-O4 -2°; N2-C3-C5-C6 180°; N7-C8-C9-O10 180°; C8-C9-O11-H18 0°; hydrogen bond O11-H···N7 2.18 Å     0.00
2          C1-N2-C3-O4 -2°; N2-C3-C5-C6 179°; N7-C8-C9-O10 -180°; C8-C9-O11-H18 180°                                   1.16
3          C1-N2-C3-O4 2°; N2-C3-C5-C6 -180°; N7-C8-C9-O10 0°; C8-C9-O11-H18 180°                                      2.22
4          C1-N2-C3-O4 -3°; N2-C3-C5-C6 20°; N7-C8-C9-O10 -179°; C8-C9-O11-H18 0°; hydrogen bond O11-H···N7 2.16 Å     4.56
5          C1-N2-C3-O4 179°; N2-C3-C5-C6 -180°; N7-C8-C9-O10 -180°; C8-C9-O11-H18 0°; hydrogen bond O11-H···N7 2.18 Å  4.78

18
CNC(=O)c1cnc(C(=O)O)o1 conformer 1, 0.00 kcal/mol
C 1.845 -0.363 2.921
N 1.179 -0.257 1.639
C -0.138 0.020 1.566
O -0.870 0.174 2.528
C -0.684 0.125 0.196
C -1.931 0.384 -0.270
N -1.895 0.379 -1.652
C -0.658 0.124 -1.940
C -0.093 0.017 -3.310
O 1.058 -0.220 -3.533
O -1.011 0.214 -4.261
O 0.145 -0.044 -0.879
H 2.753 -0.944 2.799
H 2.095 0.618 3.322
H 1.183 -0.862 3.623
H 1.707 -0.325 0.788
H -2.825 0.570 0.295
H -1.861 0.390 -3.831

18
CNC(=O)c1cnc(C(=O)O)o1 conformer 2, 1.16 kcal/mol
C -2.031 2.499 1.302
N -1.190 1.417 0.834
C -0.989 1.220 -0.486
O -1.504 1.883 -1.370
C -0.083 0.103 -0.823
C 0.344 -0.401 -2.008
N 1.198 -1.459 -1.765
C 1.244 -1.537 -0.473
C 2.002 -2.481 0.377
O 1.967 -2.464 1.578
O 2.718 -3.337 -0.357
O 0.493 -0.624 0.177
H -2.372 2.271 2.307
H -1.496 3.447 1.308
H -2.887 2.593 0.640
H -0.682 0.851 1.489
H 0.091 -0.072 -2.999
H 3.178 -3.910 0.269

18
CNC(=O)c1cnc(C(=O)O)o1 conformer 3, 2.22 kcal/mol
C -0.065 3.301 0.659
N -0.096 1.879 0.386
C 0.942 1.087 0.727
O 1.940 1.471 1.312
C 0.799 -0.334 0.350
C 1.606 -1.411 0.526
N 1.002 -2.522 -0.026
C -0.116 -2.075 -0.498
C -1.154 -2.861 -1.202
O -1.068 -4.035 -1.421
O -2.196 -2.091 -1.561
O -0.320 -0.750 -0.312
H 0.411 3.465 1.621
H 0.500 3.841 -0.100
H -1.082 3.679 0.686
H -0.851 1.483 -0.144
H 2.565 -1.448 1.007
H -2.817 -2.679 -2.011

18
CNC(=O)c1cnc(C(=O)O)o1 conformer 4, 4.56 kcal/mol
C -0.455 3.047 -1.904
N -0.647 1.820 -1.157
C 0.422 1.064 -0.806
O 1.567 1.315 -1.123
C 0.075 -0.151 -0.027
C -1.056 -0.883 0.158
N -0.762 -1.957 0.975
C 0.503 -1.815 1.230
C 1.308 -2.727 2.089
O 2.469 -2.570 2.319
O 0.583 -3.741 2.574
O 1.082 -0.754 0.660
H -0.109 3.859 -1.265
H 0.294 2.874 -2.671
H -1.394 3.328 -2.371
H -1.517 1.669 -0.681
H -2.039 -0.730 -0.249
H -0.324 -3.651 2.248